A relaxed molecule: computed positions (Å); atoms in the order of the SMILES, hydrogens last

**CC[C@H](C)OS(=O)(=O)O**

atom x y z
C1 1.677 0.279 1.350
C2 1.331 -0.709 0.246
C3 -0.109 -0.627 -0.208
C4 -0.465 -1.634 -1.275
O5 -0.280 0.722 -0.768
S6 -1.635 1.448 -0.515
O7 -1.572 2.651 -1.254
O8 -2.709 0.536 -0.622
O9 -1.551 1.798 1.027
H10 1.027 0.140 2.213
H11 1.568 1.304 1.000
H12 2.706 0.145 1.678
H13 1.974 -0.555 -0.622
H14 1.501 -1.731 0.589
H15 -0.780 -0.713 0.648
H16 -1.499 -1.513 -1.588
H17 0.188 -1.508 -2.137
H18 -0.335 -2.642 -0.883
H19 -1.037 2.610 1.122

Bonds of each atom but hydrogen, with their lengths:
C1: C2 1.521, H10 1.089, H11 1.089, H12 1.088
C2: C1 1.521, C3 1.512, H13 1.091, H14 1.091
C3: C2 1.512, C4 1.510, O5 1.471, H15 1.091
C4: C3 1.510, H16 1.087, H17 1.089, H18 1.089
O5: C3 1.471, S6 1.558
S6: O5 1.558, O7 1.413, O8 1.413, O9 1.583
O7: S6 1.413
O8: S6 1.413
O9: S6 1.583, H19 0.966

Double bonds: S6=O7, S6=O8